## Conformers, computed (gas phase, atoms numbered as in the SMILES, hydrogens last, ±0.1 kcal/mol)

### COC[C@@H](C)C#N

conformer  shape                                relative energy (kcal/mol)
1          C1-O2-C3-C4 -180°; O2-C3-C4-C5 63°   0.00
2          C1-O2-C3-C4 174°; O2-C3-C4-C5 173°   0.73
3          C1-O2-C3-C4 -178°; O2-C3-C4-C5 -58°  0.78
4          C1-O2-C3-C4 78°; O2-C3-C4-C5 60°     1.17
5          C1-O2-C3-C4 -80°; O2-C3-C4-C5 -48°   1.77

### COCC[C@@H](C#N)C(F)(F)F

conformer  shape                                                                    relative energy (kcal/mol)
1          C1-O2-C3-C4 -178°; O2-C3-C4-C5 57°; C3-C4-C5-C6 61°; C4-C5-C8-F9 -59°    0.00
2          C1-O2-C3-C4 177°; O2-C3-C4-C5 -54°; C3-C4-C5-C6 170°; C4-C5-C8-F9 -172°  1.71
3          C1-O2-C3-C4 78°; O2-C3-C4-C5 58°; C3-C4-C5-C6 68°; C4-C5-C8-F9 -179°     1.80
4          C1-O2-C3-C4 179°; O2-C3-C4-C5 177°; C3-C4-C5-C6 62°; C4-C5-C8-F9 60°     2.37
5          C1-O2-C3-C4 180°; O2-C3-C4-C5 -57°; C3-C4-C5-C6 82°; C4-C5-C8-F9 -57°    2.93

### COCC[C@@H](C#N)Cc1ccccc1

conformer  shape                                                                                      relative energy (kcal/mol)
1          C1-O2-C3-C4 -178°; O2-C3-C4-C5 60°; C3-C4-C5-C6 62°; C4-C5-C8-C9 -56°; C5-C8-C9-C10 100°   0.00
2          C1-O2-C3-C4 -177°; O2-C3-C4-C5 59°; C3-C4-C5-C6 61°; C4-C5-C8-C9 174°; C5-C8-C9-C10 93°    0.14
3          C1-O2-C3-C4 -178°; O2-C3-C4-C5 59°; C3-C4-C5-C6 58°; C4-C5-C8-C9 63°; C5-C8-C9-C10 -108°   0.18
4          C1-O2-C3-C4 -179°; O2-C3-C4-C5 -51°; C3-C4-C5-C6 178°; C4-C5-C8-C9 176°; C5-C8-C9-C10 93°  1.08
5          C1-O2-C3-C4 70°; O2-C3-C4-C5 56°; C3-C4-C5-C6 70°; C4-C5-C8-C9 63°; C5-C8-C9-C10 -108°     1.19

### COCC[C@@H](C#N)OC(C)=O

conformer  shape                                                                                       relative energy (kcal/mol)
1          C1-O2-C3-C4 -180°; O2-C3-C4-C5 -59°; C3-C4-C5-C6 177°; C4-C5-O8-C9 161°; C5-O8-C9-C10 180°  0.00
2          C1-O2-C3-C4 -173°; O2-C3-C4-C5 74°; C3-C4-C5-C6 175°; C4-C5-O8-C9 95°; C5-O8-C9-C10 -172°   0.14
3          C1-O2-C3-C4 -179°; O2-C3-C4-C5 56°; C3-C4-C5-C6 57°; C4-C5-O8-C9 87°; C5-O8-C9-C10 180°     0.26
4          C1-O2-C3-C4 -74°; O2-C3-C4-C5 -55°; C3-C4-C5-C6 175°; C4-C5-O8-C9 161°; C5-O8-C9-C10 180°   1.35
5          C1-O2-C3-C4 179°; O2-C3-C4-C5 180°; C3-C4-C5-C6 -59°; C4-C5-O8-C9 159°; C5-O8-C9-C10 179°   1.44